## Proton affinities of O=CCC(=O)ON=Cc1ccc([N+](=O)[O-])cc1, computed (gas phase, 298.15 K, from a machine-learned potential, ±0.6 kcal/mol)

ion formed: atom, proton affinity (kcal/mol)
- O=CCC(=O)O[NH+]=Cc1ccc([N+](=O)[O-])cc1: N, 205.2
- O=CCC(=[OH+])ON=Cc1ccc([N+](=O)[O-])cc1: O, 202.6